**Bond dissociation enthalpies, computed (isolated molecules, 298.15 K, from a machine-learned potential, ±2 kJ/mol)**

NCC1CCOCC1:

{"bond": "C-H", "radicals_formed": "NCC1[CH]COCC1 + [H]", "bond_dissociation_enthalpy_kj_per_mol": 421}
{"bond": "N-H", "radicals_formed": "[NH]CC1CCOCC1 + [H]", "bond_dissociation_enthalpy_kj_per_mol": 415}
{"bond": "C-H", "radicals_formed": "NC[C]1CCOCC1 + [H]", "bond_dissociation_enthalpy_kj_per_mol": 408}
{"bond": "C-H", "radicals_formed": "NCC1C[CH]OCC1 + [H]", "bond_dissociation_enthalpy_kj_per_mol": 402}
{"bond": "C-H", "radicals_formed": "N[CH]C1CCOCC1 + [H]", "bond_dissociation_enthalpy_kj_per_mol": 386}
{"bond": "C-N", "radicals_formed": "[NH2] + [CH2]C1CCOCC1", "bond_dissociation_enthalpy_kj_per_mol": 359}
{"bond": "C-C", "radicals_formed": "[CH2]N + [CH]1CCOCC1", "bond_dissociation_enthalpy_kj_per_mol": 342}

CSc1cccc(C)c1:

{"bond": "C-H", "radicals_formed": "CSc1cc[c]c(C)c1 + [H]", "bond_dissociation_enthalpy_kj_per_mol": 472}
{"bond": "C-H", "radicals_formed": "CSc1[c]ccc(C)c1 + [H]", "bond_dissociation_enthalpy_kj_per_mol": 467}
{"bond": "C-H", "radicals_formed": "CSc1c[c]cc(C)c1 + [H]", "bond_dissociation_enthalpy_kj_per_mol": 466}
{"bond": "C-H", "radicals_formed": "CSc1[c]c(C)ccc1 + [H]", "bond_dissociation_enthalpy_kj_per_mol": 465}
{"bond": "C-C", "radicals_formed": "CSc1c[c]ccc1 + [CH3]", "bond_dissociation_enthalpy_kj_per_mol": 427}
{"bond": "C-H", "radicals_formed": "[CH2]Sc1cccc(C)c1 + [H]", "bond_dissociation_enthalpy_kj_per_mol": 389}
{"bond": "C-H", "radicals_formed": "[CH2]c1cccc(SC)c1 + [H]", "bond_dissociation_enthalpy_kj_per_mol": 371}
{"bond": "C-S", "radicals_formed": "C[S] + Cc1c[c]ccc1", "bond_dissociation_enthalpy_kj_per_mol": 357}
{"bond": "C-S", "radicals_formed": "[CH3] + Cc1cccc([S])c1", "bond_dissociation_enthalpy_kj_per_mol": 277}